## Reaction enthalpies from bond strengths, calculated (isolated molecules, 298.15 K, bond dissociation enthalpies in kJ/mol, machine-learned potential, ±2 kJ/mol)

COc1ccc(CC(O)CF)cc1 + N -> COc1ccc(CC(N)O)cc1 + CF; broken C-C in COc1ccc(CC(O)CF)cc1 371.9, N-H in N 448.6; formed C-N in COc1ccc(CC(N)O)cc1 373.2, C-H in CF 422.7; ΔH 820.5 - 795.9 = 24.6 kJ/mol